Isomers, calculated (isolated molecules, 298.15 K, from a machine-learned potential, ±0.8 kJ/mol)

C12H20

isomer,relative enthalpy (kJ/mol)
C1CC[C@H](C2CC2)[C@H](C2CC2)C1,4.1
C1CC[C@H](C2CC2)[C@@H](C2CC2)C1,0.0

C5H5N3

isomer,relative enthalpy (kJ/mol)
CC#C/C=C\N=[N+]=[N-],0.9
CC#C/C=C/N=[N+]=[N-],0.0

C5H7ClO

isomer,relative enthalpy (kJ/mol)
C=C(/C=C\Cl)CO,8.2
C=C(/C=C/Cl)CO,0.0

C12H16O2

isomer,relative enthalpy (kJ/mol)
CC(C)(C)/C=C\C(=O)Cc1ccco1,23.4
CC(C)(C)/C=C/C(=O)Cc1ccco1,0.0